Reaction energies (computed, gas phase, 298.15 K, machine-learned potential, ±5 kJ/mol)

reaction: type, ΔH (kJ/mol), ΔG (kJ/mol)
CSc1ccc(F)c2nncc(S(N)(=O)=O)c12 + ClCl = CSc1ccc(F)c2nnc(Cl)c(S(N)(=O)=O)c12 + Cl: chlorination of the aromatic ring, -88, -86
CSc1ccc(NO)c(C(=O)c2ncnn2CN)c1Br + ClCl = CSc1ccc(NO)c(C(=O)c2nc(Cl)nn2CN)c1Br + Cl: chlorination of the aromatic ring, -114, -111
CSc1ccc(SCC(C)(CNO)CNC(=O)c2nc[nH]n2)nc1 + ClCl = CSc1ccc(SCC(C)(CNO)CNC(=O)c2nc[nH]n2)nc1Cl + Cl: chlorination of the aromatic ring, -131, -127